Electron affinities of radicals, calculated (gas phase, 298.15 K, ±0.4 kcal/mol)

radical: anion, electron affinity (kcal/mol)
[NH]c1cnc[nH]1: [NH-]c1cnc[nH]1, 28.7
NC1=CN=C[N]1: Nc1cnc[n-]1, 44.7
[C]#CC=CCl: [C-]#CC=CCl, 76.6